**Conformers of C[C@H]1CO[C@@H](C#N)C1, calculated (gas phase, atoms numbered as in the SMILES, hydrogens last, from a machine-learned potential, ±0.4 kJ/mol)**

| conformer | shape | relative energy (kJ/mol) |
| --- | --- | --- |
| 1 | differs in other angles | 0.00 |
| 2 | differs in other angles | 2.80 |